Computed bond strengths (isolated molecules, 298.15 K, from a machine-learned potential, ±0.02 eV)

SC1COC(C2CC2)C1

bond	radicals formed	bond dissociation enthalpy (eV)
C-S	[SH] + [CH]1COC(C2CC2)C1	3.155
S-H	[S]C1COC(C2CC2)C1 + [H]	3.801
C-H	SC1CO[C](C2CC2)C1 + [H]	3.983
C-H	SC1[CH]OC(C2CC2)C1 + [H]	3.984
C-H	S[C]1COC(C2CC2)C1 + [H]	4.026
C-C	SC1C[CH]OC1 + [CH]1CC1	4.111
C-H	SC1[CH]C(C2CC2)OC1 + [H]	4.301
C-H	SC1COC([C]2CC2)C1 + [H]	4.644
C-H	SC1COC(C2[CH]C2)C1 + [H]	4.732

SC1COC(Cl)C1

bond	radicals formed	bond dissociation enthalpy (eV)
C-S	[SH] + ClC1C[CH]CO1	3.129
C-Cl	SC1C[CH]OC1 + [Cl]	3.592
S-H	[S]C1COC(Cl)C1 + [H]	3.798
C-H	S[C]1COC(Cl)C1 + [H]	4.037
C-H	SC1[CH]OC(Cl)C1 + [H]	4.106
C-H	SC1CO[C](Cl)C1 + [H]	4.174
C-H	SC1[CH]C(Cl)OC1 + [H]	4.187